Geometry, calculated (isolated molecules, Å, at the energy minimum)

NC(=O)/C=C/[C@H]1C[C@H]1F, C6H8FNO:

17
C6H8FNO
N 1.43 0.55 3.21
C 0.38 0.27 2.39
F -2.26 0.77 -1.82
H 1.28 0.49 4.20
H 1.01 0.13 -1.73
C -0.78 -1.11 -2.22
H -1.50 -1.70 -1.67
O -0.74 0.09 2.82
H -0.28 -1.62 -3.03
H 2.37 0.56 2.86
H 1.74 0.42 0.64
C 0.00 -0.08 -1.41
C 0.71 0.24 0.94
C -1.08 0.33 -2.35
C -0.24 -0.02 0.04
H -1.24 -0.18 0.40
H -0.82 0.87 -3.25

Rotational constants (GHz): 4.142, 0.699, 0.646

NC(=O)/C=C/[C@H]1C[C@@H]1F, C6H8FNO:

17
C6H8FNO
H -0.39 0.85 2.43
C 0.05 0.76 1.45
H 2.05 0.67 2.39
C -1.31 -1.23 -1.55
H 0.20 -2.36 -2.41
H -1.85 0.34 0.44
O -2.50 -0.95 -1.56
F 0.95 2.98 1.96
C -0.79 0.12 0.42
C -0.35 -0.69 -0.55
H 0.86 2.30 0.05
H -1.36 -2.51 -3.13
C 0.88 1.95 1.07
C 1.56 0.69 1.43
N -0.76 -2.07 -2.47
H 0.69 -0.97 -0.63
H 2.06 0.13 0.65

Rotational constants (GHz): 4.842, 0.644, 0.604

NC(=O)/C=C/[C@H]1C[C@H]1N, C6H10N2O:

19
C6H10N2O
H 1.95 -0.04 0.34
H -1.14 -0.32 0.11
H -0.01 -1.91 1.83
C -0.19 0.20 0.11
C 0.96 -1.71 1.40
N -0.05 -2.59 -0.70
C -0.19 1.51 -0.13
H -0.46 4.03 -0.42
H -0.09 -3.60 -0.57
H -0.03 -2.41 -1.69
H 1.81 -1.85 2.05
H -2.16 4.11 -0.69
N -1.32 3.57 -0.62
H 2.08 -2.35 -0.38
C 1.10 -2.03 -0.05
H 0.74 2.08 -0.14
C 1.02 -0.59 0.39
C -1.46 2.23 -0.40
O -2.55 1.68 -0.44

Rotational constants (GHz): 4.089, 0.710, 0.653